Deprotonation enthalpies (computed, isolated molecules, 298.15 K, ±0.5 kcal/mol)

CC(=O)Oc1cc(C(C)C)n[nH]1:

{"ion_formed": "CC(=O)Oc1cc(C(C)C)n[n-]1", "atom": "N", "deprotonation_enthalpy_kcal_per_mol": 343.2}
{"ion_formed": "[CH2-]C(=O)Oc1cc(C(C)C)n[nH]1", "atom": "C", "deprotonation_enthalpy_kcal_per_mol": 352.8}

C=C(C)c1cnc[nH]1:

{"ion_formed": "C=C(C)c1cnc[n-]1", "atom": "N", "deprotonation_enthalpy_kcal_per_mol": 344.9}

CC(=O)CC1CCCC1=O:

{"ion_formed": "CC(=O)C[C-]1CCCC1=O", "atom": "C", "deprotonation_enthalpy_kcal_per_mol": 355.9}
{"ion_formed": "CC(=O)[CH-]C1CCCC1=O", "atom": "C", "deprotonation_enthalpy_kcal_per_mol": 360.1}
{"ion_formed": "CC(=O)CC1CC[CH-]C1=O", "atom": "C", "deprotonation_enthalpy_kcal_per_mol": 360.3}
{"ion_formed": "[CH2-]C(=O)CC1CCCC1=O", "atom": "C", "deprotonation_enthalpy_kcal_per_mol": 360.4}